## Tautomers, computed (gas phase, 298.15 K, from a machine-learned potential, ±2 kJ/mol)

tautomer A,tautomer B,ΔH (A to B) (kJ/mol),ΔG (A to B) (kJ/mol),B at equilibrium (%)
COCC(=O)C=CCN(C)C,COC=C(O)C=CCN(C)C,18,18,<1
CC(=O)OCOC(=O)c1cccc([N+](=O)[O-])c1,C=C(O)OCOC(=O)c1cccc([N+](=O)[O-])c1,106,109,<1
CN(C)CC(=O)c1cccc(C#N)c1,CN(C)C=C(O)c1cccc(C#N)c1,20,20,<1
O=C1CC(Cc2ccccc2)CCN1C(F)(F)F,OC1=CC(Cc2ccccc2)CCN1C(F)(F)F,83,83,<1
O=C(NC[N+](=O)[O-])OCF,[O-][N+](O)=CN=C(O)OCF,95,99,<1
O=C(NC[N+](=O)[O-])OCF,O=C(NC=[N+]([O-])O)OCF,45,44,<1
O=C(NC[N+](=O)[O-])OCF,O=[N+]([O-])CN=C(O)OCF,80,83,<1
CC(=O)Oc1ccc(C(C)=O)nc1,C=C(O)Oc1ccc(C(=C)O)nc1,140,145,<1
CC(=O)Oc1ccc(C(C)=O)nc1,C=C(O)c1ccc(OC(C)=O)cn1,37,40,<1
CC(=O)Oc1ccc(C(C)=O)nc1,C=C(O)Oc1ccc(C(C)=O)nc1,104,106,<1
CN(C)CC(O)CCC(=O)O,CN(C)CC(O)CC=C(O)O,86,92,<1
CCc1ccc2nc(Br)[nH]c2c1,CCc1ccc2[nH]c(Br)nc2c1,0,0,46